Computed bond dissociation enthalpy by substituent (isolated molecules, 298.15 K, from a machine-learned potential, ±2 kJ/mol)

substituent,molecule,product,bond dissociation enthalpy (kJ/mol)
4-methylphenyl,C=CCCSCc1ccc(C)cc1,C=CCC[S] + [CH2]c1ccc(C)cc1,262.3
methyl,C=CCCSCC,C=CCC[S] + [CH2]C,305.3
H,C=CCCSC,C=CCC[S] + [CH3],307.0
cyano,C=CCCSCC#N,C=CCC[S] + [CH2]C#N,273.6
4-cyanophenyl,C=CCCSCc1ccc(C#N)cc1,C=CCC[S] + [CH2]c1ccc(C#N)cc1,259.1
4-(trifluoromethyl)phenyl,C=CCCSCc1ccc(C(F)(F)F)cc1,C=CCC[S] + [CH2]c1ccc(C(F)(F)F)cc1,261.9
cyclobutyl,C=CCCSCC1CCC1,C=CCC[S] + [CH2]C1CCC1,306.0

substituent,molecule,product,bond dissociation enthalpy (kJ/mol)
methyl,CCNC(=O)NCC(=O)O,CCNC(=O)[N]CC(=O)O + [H],429.2
acetamido,CC(=O)NCNC(=O)NCC(=O)O,CC(=O)NCNC(=O)[N]CC(=O)O + [H],441.8
carbamoyl,NC(=O)CNC(=O)NCC(=O)O,NC(=O)CNC(=O)[N]CC(=O)O + [H],433.5
nitro,O=C(O)CNC(=O)NC[N+](=O)[O-],O=C(O)C[N]C(=O)NC[N+](=O)[O-] + [H],446.6
carboxy,O=C(O)CNC(=O)NCC(=O)O,O=C(O)C[N]C(=O)NCC(=O)O + [H],437.7
ethyl,CCCNC(=O)NCC(=O)O,CCCNC(=O)[N]CC(=O)O + [H],427.0
aminomethyl,NCCNC(=O)NCC(=O)O,NCCNC(=O)[N]CC(=O)O + [H],433.7
tert-butyl,CC(C)(C)CNC(=O)NCC(=O)O,CC(C)(C)CNC(=O)[N]CC(=O)O + [H],427.3